Computed deprotonation enthalpies (isolated molecules, 298.15 K, from a machine-learned potential, ±2 kJ/mol)

C=CC(C=O)c1ccc(C(F)(F)F)cc1:

ion formed: atom | deprotonation enthalpy (kJ/mol)
C=C[C-](C=O)c1ccc(C(F)(F)F)cc1: C | 1383

C#CC1CC(C(C)=O)CCC1=O:

C#C[C-]1CC(C(C)=O)CCC1=O: C | 1451
C#CC1C[C-](C(C)=O)CCC1=O: C | 1495
C#CC1CC(C([CH2-])=O)CCC1=O: C | 1498
C#CC1CC(C(C)=O)C[CH-]C1=O: C | 1502
[C-]#CC1CC(C(C)=O)CCC1=O: C | 1528

CC(=O)C1CCC(C(F)(F)F)CC1:

[CH2-]C(=O)C1CCC(C(F)(F)F)CC1: C | 1507
CC(=O)[C-]1CCC(C(F)(F)F)CC1: C | 1512

CP(C)c1ccc(Br)[nH]1:

CP(C)c1ccc(Br)[n-]1: N | 1420

C=CC(OCC=CC#CC)S(C)(=O)=O:

C=C[C-](OCC=CC#CC)S(C)(=O)=O: C | 1483
C=CC(OCC=CC#CC)S([CH2-])(=O)=O: C | 1515